A relaxed molecule: computed positions (Å); atoms in the order of the SMILES, hydrogens last

# CSC[C@@H](O)[C@H](O)[S@@](C)=O

Bonds of each atom but hydrogen, with their lengths:
C1: S2 1.804, H11 1.087, H12 1.087, H13 1.088
S2: C1 1.804, C3 1.810
C3: S2 1.810, C4 1.529, H14 1.091, H15 1.090
C4: C3 1.529, O5 1.410, C6 1.534, H16 1.091
O5: C4 1.410, H17 0.971
C6: C4 1.534, O7 1.397, S8 1.841, H18 1.091
O7: C6 1.397, H19 0.971
S8: C6 1.841, C9 1.788, O10 1.498
C9: S8 1.788, H20 1.087, H21 1.089, H22 1.087
O10: S8 1.498

Angles: C1–S2–C3 100°, S2–C3–C4 116°, C3–C4–O5 110°, C3–C4–C6 115°, O5–C4–C6 110°, C4–C6–O7 116°, C4–C6–S8 109°, O7–C6–S8 109°, C6–S8–C9 96°, C6–S8–O10 106°, C9–S8–O10 107°

C4 [C@@H]: H16, O5, C6 clockwise seen from C3
C6 [C@H]: H18, O7, S8 anticlockwise seen from C4

Positions:
C1 -0.441 -2.370 -2.321
S2 0.938 -1.830 -1.291
C3 0.083 -1.623 0.291
C4 -0.900 -0.455 0.368
O5 -1.540 -0.454 1.624
C6 -0.292 0.926 0.094
O7 0.058 1.180 -1.234
S8 1.193 1.164 1.155
C9 1.212 2.948 1.035
O10 0.767 0.815 2.548
H11 -0.902 -3.255 -1.890
H12 -0.028 -2.621 -3.295
H13 -1.182 -1.583 -2.444
H14 0.867 -1.506 1.041
H15 -0.455 -2.542 0.524
H16 -1.682 -0.592 -0.380
H17 -0.887 -0.137 2.269
H18 -1.020 1.675 0.408
H19 0.553 0.408 -1.552
H20 2.082 3.304 1.580
H21 0.298 3.328 1.488
H22 1.279 3.219 -0.016